# Deprotonation enthalpies, computed (gas phase, 298.15 K, from a machine-learned potential, ±0.02 eV)

## CCS(=O)(=O)NCCN

{"ion_formed": "CCS(=O)(=O)[N-]CCN", "atom": "N", "deprotonation_enthalpy_ev": 14.934}
{"ion_formed": "C[CH-]S(=O)(=O)NCCN", "atom": "C", "deprotonation_enthalpy_ev": 16.066}

## CCS(=O)(=O)NCCl

{"ion_formed": "C[CH-]S(=O)(=O)NCCl", "atom": "C", "deprotonation_enthalpy_ev": 15.836}

## CCS(=O)(=O)NCF

{"ion_formed": "CCS(=O)(=O)[N-]CF", "atom": "N", "deprotonation_enthalpy_ev": 14.672}
{"ion_formed": "C[CH-]S(=O)(=O)NCF", "atom": "C", "deprotonation_enthalpy_ev": 15.927}

## CCS(=O)(=O)NCN(C)C

{"ion_formed": "CCS(=O)(=O)[N-]CN(C)C", "atom": "N", "deprotonation_enthalpy_ev": 14.973}
{"ion_formed": "C[CH-]S(=O)(=O)NCN(C)C", "atom": "C", "deprotonation_enthalpy_ev": 16.035}

## CCS(=O)(=O)NCNC(C)=O

{"ion_formed": "CCS(=O)(=O)[N-]CNC(C)=O", "atom": "N", "deprotonation_enthalpy_ev": 14.744}
{"ion_formed": "CCS(=O)(=O)NC[N-]C(C)=O", "atom": "N", "deprotonation_enthalpy_ev": 14.803}
{"ion_formed": "[CH2-]C(=O)NCNS(=O)(=O)CC", "atom": "C", "deprotonation_enthalpy_ev": 15.640}
{"ion_formed": "C[CH-]S(=O)(=O)NCNC(C)=O", "atom": "C", "deprotonation_enthalpy_ev": 15.712}

## CCS(=O)(=O)NCO

{"ion_formed": "CCS(=O)(=O)[N-]CO", "atom": "N", "deprotonation_enthalpy_ev": 14.839}
{"ion_formed": "CCS(=O)(=O)NC[O-]", "atom": "O", "deprotonation_enthalpy_ev": 15.292}
{"ion_formed": "C[CH-]S(=O)(=O)NCO", "atom": "C", "deprotonation_enthalpy_ev": 15.768}